**Bond lengths and angles, calculated (isolated molecules, atoms numbered as in the SMILES, hydrogens last)**

C=C(CO/C=C\COC)c1ccncc1:

bond     length (Å)
C1=C2    1.338
C2-C3    1.505
C3-O4    1.421
O4-C5    1.366
C5=C6    1.331
C6-C7    1.497
C7-O8    1.417
O8-C9    1.412
C2-C10   1.479
C10:C11  1.396
C11:C12  1.387
C12:N13  1.336
N13:C14  1.335
C14:C15  1.390
C15:C10  1.395
C1-H16   1.081
C1-H17   1.080
C3-H18   1.089
C3-H19   1.093
C5-H20   1.085
C6-H21   1.082
C7-H22   1.094
C7-H23   1.090
C9-H24   1.094
C9-H25   1.086
C9-H26   1.093
C11-H27  1.081
C12-H28  1.082
C14-H29  1.082
C15-H30  1.080

angle        value (degrees)
C1-C2-C3     120.0
C1-C2-C10    122.3
C3-C2-C10    117.7
C2-C3-O4     112.5
C3-O4-C5     113.5
O4-C5-C6     122.2
C5-C6-C7     124.9
C6-C7-O8     112.1
C7-O8-C9     112.0
C2-C10-C11   121.6
C2-C10-C15   121.7
C11-C10-C15  116.8
C10-C11-C12  119.5
C11-C12-N13  124.0

C=C(CO/C=C\Cc1ccccc1)C(F)(F)F:

bond     length (Å)
C1=C2    1.328
C2-C3    1.507
C3-O4    1.410
O4-C5    1.370
C5=C6    1.331
C6-C7    1.501
C7-C8    1.511
C8:C9    1.392
C9:C10   1.393
C10:C11  1.389
C11:C12  1.393
C12:C13  1.388
C2-C14   1.498
C14-F15  1.331
C14-F16  1.343
C14-F17  1.343
C13:C8   1.396
C1-H18   1.079
C1-H19   1.078
C3-H20   1.095
C3-H21   1.089
C5-H22   1.084
C6-H23   1.081
C7-H24   1.091
C7-H25   1.091
C9-H26   1.083
C10-H27  1.081
C11-H28  1.081
C12-H29  1.081
C13-H30  1.083

angle        value (degrees)
C1-C2-C3     124.3
C1-C2-C14    121.2
C3-C2-C14    114.6
C2-C3-O4     112.4
C3-O4-C5     114.3
O4-C5-C6     121.7
C5-C6-C7     124.2
C6-C7-C8     112.0
C7-C8-C9     121.3
C7-C8-C13    119.9
C9-C8-C13    118.8
C8-C9-C10    120.7
C9-C10-C11   120.1
C10-C11-C12  119.6

C=C(CO/C=C/Cc1ccccc1)C1CC1:

bond     length (Å)
C1=C2    1.334
C2-C3    1.508
C3-O4    1.420
O4-C5    1.357
C5=C6    1.335
C6-C7    1.502
C7-C8    1.510
C8:C9    1.392
C9:C10   1.392
C10:C11  1.389
C11:C12  1.393
C12:C13  1.389
C2-C14   1.482
C14-C15  1.500
C15-C16  1.500
C13:C8   1.396
C16-C14  1.512
C1-H17   1.080
C1-H18   1.082
C3-H19   1.090
C3-H20   1.093
C5-H21   1.082
C6-H22   1.081
C7-H23   1.092
C7-H24   1.092
C9-H25   1.083
C10-H26  1.081
C11-H27  1.081
C12-H28  1.081
C13-H29  1.083
C14-H30  1.082
C15-H31  1.079
C15-H32  1.079
C16-H33  1.080
C16-H34  1.080

angle        value (degrees)
C1-C2-C3     120.0
C1-C2-C14    124.8
C3-C2-C14    115.1
C2-C3-O4     113.8
C3-O4-C5     117.0
O4-C5-C6     128.5
C5-C6-C7     121.5
C6-C7-C8     111.8
C7-C8-C9     121.1
C7-C8-C13    120.3
C9-C8-C13    118.6
C8-C9-C10    120.8
C9-C10-C11   120.1
C10-C11-C12  119.6